Proton affinities, computed (isolated molecules, 298.15 K, from a machine-learned potential, ±0.02 eV)

CC(=O)c1cc2cccc(C3CC3)c2[nH]1

ion formed	atom	proton affinity (eV)
CC(=[OH+])c1cc2cccc(C3CC3)c2[nH]1	O	9.322

CC(=O)C1CC(N(C)C)C(NN)(NNCCc2nnsn2)C1

ion formed	atom	proton affinity (eV)
CC(=O)C1CC(N(C)C)C(N[NH3+])(NNCCc2nnsn2)C1	N	10.625
CC(=O)C1CC([NH+](C)C)C(NN)(NNCCc2nnsn2)C1	N	10.564
CC(=O)C1CC(N(C)C)C(NNCCc2nnsn2)([NH2+]N)C1	N	10.555
CC(=O)C1CC(N(C)C)C(NN)(N[NH2+]CCc2nnsn2)C1	N	10.467
CC(=O)C1CC(N(C)C)C(NN)([NH2+]NCCc2nnsn2)C1	N	10.246
CC(=O)C1CC(N(C)C)C(NN)(NNCCc2nsn[nH+]2)C1	N	9.713

COc1cccc(NCSC)c1

ion formed	atom	proton affinity (eV)
COc1cccc([NH2+]CSC)c1	N	9.578
C[OH+]c1cccc(NCSC)c1	O	8.426

C[Si](C)(C)C1C(=O)OCC1N

ion formed	atom	proton affinity (eV)
C[Si](C)(C)C1C(=O)OCC1[NH3+]	N	9.248
C[Si](C)(C)C1C(=[OH+])OCC1N	O	9.091

CC(=O)Oc1ccc(C=O)cc1

ion formed	atom	proton affinity (eV)
CC(=O)Oc1ccc(C=[OH+])cc1	O	8.861